**Computed isomers of C9H9ClO (gas phase, 298.15 K, ±0.9 kJ/mol)**

| isomer | relative enthalpy (kJ/mol) |
| --- | --- |
| Oc1cccc(/C=C/CCl)c1 | 0.0 |
| Oc1cccc(/C=C\CCl)c1 | 4.1 |